Geometry, calculated (gas phase, Å, at the energy minimum):

C=C/C=C/N[N+](=O)[O-], C4H6N2O2

Rotational constants (GHz): 9.319, 0.780, 0.723

14
C=C/C=C/N[N+](=O)[O-]
H -0.091 1.746 -1.546
C 0.211 -0.584 -0.269
C 0.364 -1.747 0.582
C 0.916 -2.897 0.176
H 1.013 -3.737 0.847
N -0.550 1.655 -0.654
H 0.570 -0.653 -1.290
O -1.156 2.944 1.047
N -0.798 2.894 -0.114
C -0.358 0.547 0.169
H -0.742 0.673 1.169
O -0.664 3.832 -0.884
H 1.279 -3.019 -0.836
H 0.007 -1.655 1.601

C=C/C=C\ON=O, C4H5NO2

Rotational constants (GHz): 11.564, 1.098, 1.003

12
C=C/C=C\ON=O
H 0.033 1.551 -2.947
C 0.025 0.589 -1.067
O -0.451 -1.550 0.790
C 0.319 0.636 0.353
C 0.262 1.614 -1.894
N -0.590 -2.452 1.924
C 0.095 -0.361 1.213
H 0.317 -0.316 2.269
H -0.405 -0.326 -1.452
H 0.692 2.538 -1.530
H 0.752 1.540 0.760
O -1.048 -3.464 1.582

C=C/C=C/P(=O)(O)O, C4H7O3P

Rotational constants (GHz): 4.139, 0.820, 0.801

15
C=C/C=C/P(=O)(O)O
C 1.928 -0.865 -0.328
O -2.891 0.379 -0.803
H 2.549 -1.773 1.471
H -3.335 -0.378 -0.410
O -1.927 0.518 1.555
H 0.002 0.594 -1.597
O -1.697 2.440 -0.185
C -0.205 0.352 -0.561
H -2.437 2.918 0.200
C 2.779 -1.560 0.435
H 2.170 -0.657 -1.363
H 3.716 -1.928 0.045
C 0.663 -0.360 0.174
P -1.725 0.894 0.159
H 0.413 -0.574 1.208

C=C/C=C\P(=O)(O)O, C4H7O3P

Rotational constants (GHz): 3.735, 0.991, 0.941

15
C=C/C=C\P(=O)(O)O
C -1.197 -0.234 0.164
H -2.593 -0.191 2.434
O 1.959 0.551 0.060
P 1.236 0.132 -1.138
C -1.563 0.122 2.540
H 2.421 -1.636 -1.212
H 2.029 1.570 -2.515
H -2.241 -0.525 0.105
H 0.293 0.466 1.593
H -0.969 -0.578 -1.890
H -1.228 0.409 3.526
C -0.481 -0.267 -0.974
C -0.736 0.153 1.487
O 1.896 -1.139 -1.845
O 1.175 1.166 -2.335